Torsional energies (calculated, isolated molecules, the rest relaxed at each angle, atoms numbered as in the SMILES, hydrogens last, ±0.004 eV):

CC(=O)OC1CC1:

{"c2_o4_c5_c6_angle_degrees": -120, "relative_energy_ev": 0.021}
{"c2_o4_c5_c6_angle_degrees": -60, "relative_energy_ev": 0.053}
{"c2_o4_c5_c6_angle_degrees": 0, "relative_energy_ev": 0.223}
{"c2_o4_c5_c6_angle_degrees": 60, "relative_energy_ev": 0.053}
{"c2_o4_c5_c6_angle_degrees": 120, "relative_energy_ev": 0.021}
{"c2_o4_c5_c6_angle_degrees": 180, "relative_energy_ev": 0.011}

Cc1ccc([C@@H]2CCN2)cc1:

{"c4_c5_c6_c7_angle_degrees": -120, "relative_energy_ev": 0.010}
{"c4_c5_c6_c7_angle_degrees": -60, "relative_energy_ev": 0.039}
{"c4_c5_c6_c7_angle_degrees": 0, "relative_energy_ev": 0.107}
{"c4_c5_c6_c7_angle_degrees": 60, "relative_energy_ev": 0.008}
{"c4_c5_c6_c7_angle_degrees": 120, "relative_energy_ev": 0.039}
{"c4_c5_c6_c7_angle_degrees": 180, "relative_energy_ev": 0.108}

C=C(C1CC1)[C@@H]1CO1:

{"c1_c2_c6_c7_angle_degrees": -120, "relative_energy_ev": 0.052}
{"c1_c2_c6_c7_angle_degrees": -60, "relative_energy_ev": 0.139}
{"c1_c2_c6_c7_angle_degrees": 0, "relative_energy_ev": 0.156}
{"c1_c2_c6_c7_angle_degrees": 60, "relative_energy_ev": 0.042}
{"c1_c2_c6_c7_angle_degrees": 120, "relative_energy_ev": 0.154}
{"c1_c2_c6_c7_angle_degrees": 180, "relative_energy_ev": 0.061}